Calculated conformers of C=C/C=C/C=C\C=C/C(N)=O (isolated molecules, atoms numbered as in the SMILES, hydrogens last, ±0.4 kJ/mol)

conformer	shape	energy above the lowest (kJ/mol)
1	C1-C2-C3-C4 180°; C3-C4-C5-C6 180°; C5-C6-C7-C8 180°; C7-C8-C9-N10 -180°; C8-C9-N10-H21 5°	0.0
2	C1-C2-C3-C4 180°; C3-C4-C5-C6 179°; C5-C6-C7-C8 174°; C7-C8-C9-N10 -37°; C8-C9-N10-H21 -170°	7.2
3	C1-C2-C3-C4 179°; C3-C4-C5-C6 -38°; C5-C6-C7-C8 171°; C7-C8-C9-N10 174°; C8-C9-N10-H21 -14°	12.8
4	C1-C2-C3-C4 -29°; C3-C4-C5-C6 180°; C5-C6-C7-C8 -180°; C7-C8-C9-N10 178°; C8-C9-N10-H21 -7°	12.9